Computed forces (±0.009 eV/Å), one bond to hydrogen stretched or pressed. Atoms in the order of the SMILES, hydrogens last

molecule                               bond     relaxed length (Å)  length (Å)  force on H, away from its neighbour (eV/Å)  energy above the relaxed shape (eV)
CC(C)(C)NC(=O)Nc1ccc([N+](=O)[O-])cc1  C16–H31  1.078               0.949       6.776                                       0.385